Enthalpies of isomers (calculated, isolated molecules, 298.15 K)

C12H15NO3 (±1.1 kJ/mol)

| isomer | enthalpy above the lowest of these (kJ/mol) |
| --- | --- |
| CO/C(CCC(=O)O)=N\Cc1ccccc1 | 11 |
| CO/C(CCC(=O)O)=N/Cc1ccccc1 | 0 |

C12H14OS (±3 kJ/mol)

| isomer | enthalpy above the lowest of these (kJ/mol) |
| --- | --- |
| C=CS[C@H](C=C)c1ccc(OC)cc1 | 48 |
| C=C[C@H](CO)S/C=C/c1ccccc1 | 0 |

C13H14N2O2 (±1.1 kJ/mol)

| isomer | enthalpy above the lowest of these (kJ/mol) |
| --- | --- |
| CN(/C=C\CC(=O)O)Cc1ccc(C#N)cc1 | 17 |
| CN(/C=C/CC(=O)O)Cc1ccc(C#N)cc1 | 0 |

C3H4ClN3 (±1.4 kJ/mol)

| isomer | enthalpy above the lowest of these (kJ/mol) |
| --- | --- |
| Cn1ncc(Cl)n1 | 51 |
| Nc1n[nH]cc1Cl | 0 |

C9H12F4N2O4 (±1.2 kJ/mol)

| isomer | enthalpy above the lowest of these (kJ/mol) |
| --- | --- |
| C=C[C@H]1C[C@@H](NO)[C@@](OC(F)(F)F)(C(=O)OCF)N1 | 10 |
| C=C[C@H]1C[C@H](NO)[C@](OC(F)(F)F)(C(=O)OCF)N1 | 9 |
| C=C[C@H]1C[C@H](NO)[C@@](OC(F)(F)F)(C(=O)OCF)N1 | 3 |
| C=C[C@H]1C[C@@H](NO)[C@](OC(F)(F)F)(C(=O)OCF)N1 | 0 |

C7H9FN2 (±1.9 kJ/mol)

| isomer | enthalpy above the lowest of these (kJ/mol) |
| --- | --- |
| C=C[C@H](C#N)N/C=C/CF | 194 |
| CN(C)c1ccncc1F | 86 |
| N[C@H](F)Cc1ccncc1 | 0 |

C13H16O2 (±1 kJ/mol)

| isomer | enthalpy above the lowest of these (kJ/mol) |
| --- | --- |
| C=C[C@H](O/C=C\C1CCC1)c1ccco1 | 3 |
| C=C[C@H](O/C=C/C1CCC1)c1ccco1 | 0 |

C4H10N4O2 (±1.9 kJ/mol)

| isomer | enthalpy above the lowest of these (kJ/mol) |
| --- | --- |
| NN1CCN([N+](=O)[O-])CC1 | 541 |
| NN[C@H]1CC[C@]1(N)[N+](=O)[O-] | 523 |
| CN(C)NC(=O)NC(N)=O | 66 |
| NC(=O)CNC(=O)C(N)N | 21 |
| NCNC(=O)[C@H](N)C(N)=O | 6 |
| NCNC(=O)NCC(N)=O | 0 |